Calculated forces (eV/Å, ±0.009) and positions (Å), a distorted molecule. Atoms in the order of the SMILES, hydrogens last

CS/N=C\C=C\S(C)(=O)=O:

Energy above the relaxed shape: 4.893 eV

atom Fx Fy Fz x y z
C1 2.615 -4.587 -6.739 -2.161 -3.762 1.191
S2 -0.603 0.139 -2.123 -1.487 -2.444 0.274
N3 1.263 0.731 2.353 -0.797 -1.671 1.465
C4 -2.265 -1.055 -3.559 -0.143 -0.556 1.439
C5 0.529 1.948 -0.272 -0.115 0.248 0.215
C6 1.473 -0.358 2.060 0.575 1.447 0.210
S7 -18.881 -3.508 -1.825 0.744 2.439 -1.174
C8 11.419 1.204 -5.641 2.142 2.372 -1.670
O9 4.859 0.789 2.445 -0.353 1.802 -2.171
O10 1.352 2.969 1.568 0.209 3.715 -0.932
H11 -3.597 1.323 3.600 -2.807 -3.478 1.859
H12 1.523 1.837 3.452 -2.738 -4.435 0.154
H13 -0.939 0.221 0.050 -1.308 -4.383 1.540
H14 1.223 1.137 2.299 0.138 -0.197 2.346
H15 1.390 0.261 1.447 -0.760 0.001 -0.707
H16 -1.395 -1.797 -1.256 1.183 1.978 1.076
H17 -0.148 0.367 0.662 2.480 1.376 -2.002
H18 0.092 -1.132 2.816 2.156 3.007 -2.719
H19 0.094 -0.489 -1.340 2.751 2.841 -0.837